**Acidities, computed (gas phase, 298.15 K, ±0.5 kcal/mol)**

NCC(O)C(=O)CBr:

ion formed          atom  deprotonation enthalpy (kcal/mol)
NCC(O)C(=O)[CH-]Br  C     344.8
NC[C-](O)C(=O)CBr   C     349.0
NCC([O-])C(=O)CBr   O     357.7

CCc1nc(C(N)=O)co1:

ion formed             atom  deprotonation enthalpy (kcal/mol)
CCc1nc(C([NH-])=O)co1  N     361.3